## Reaction thermochemistry (computed, gas phase, 298.15 K, ±0.6 kcal/mol)

reaction: ΔH (kcal/mol)
- OCCC(O)C(O)C=NO + O (water) → O=CC(O)C(O)CCO + NO (hydroxylamine): 12.1
- O=CC(O)C(O)(Cl)CCO + Cl (hydrogen chloride) → O=CC(O)C(O)CCO + ClCl (chlorine): 33.6